## Computed conformers (gas phase, atoms numbered as in the SMILES, hydrogens last, from a machine-learned potential, ±0.1 kcal/mol)

### Nc1ccc([C@@H]2C=CCC[C@@H]2c2cccs2)cc1

| conformer | shape | ΔE (kcal/mol) |
| --- | --- | --- |
| 1 | H19-N1-C2-C3 156°; C4-C5-C6-C7 -148°; C10-C11-C12-C13 -31° | 0.00 |
| 2 | H19-N1-C2-C3 -28°; C4-C5-C6-C7 -144°; C10-C11-C12-C13 150° | 0.16 |
| 3 | H19-N1-C2-C3 27°; C4-C5-C6-C7 34°; C10-C11-C12-C13 125° | 1.70 |
| 4 | H19-N1-C2-C3 156°; C4-C5-C6-C7 34°; C10-C11-C12-C13 -64° | 1.89 |

### Nc1ccc([C@@H]2C=CCC[C@H]2c2cccs2)cc1

| conformer | shape | ΔE (kcal/mol) |
| --- | --- | --- |
| 1 | H19-N1-C2-C3 155°; C4-C5-C6-C7 -138°; C10-C11-C12-C13 -131° | 0.00 |
| 2 | H19-N1-C2-C3 156°; C4-C5-C6-C7 44°; C10-C11-C12-C13 52° | 0.52 |
| 3 | H19-N1-C2-C3 -26°; C4-C5-C6-C7 29°; C10-C11-C12-C13 104° | 1.44 |
| 4 | H19-N1-C2-C3 -156°; C4-C5-C6-C7 -150°; C10-C11-C12-C13 -96° | 1.70 |

### CC#CC(=S)Cc1ccc([N+](=O)[O-])cc1

| conformer | shape | ΔE (kcal/mol) |
| --- | --- | --- |
| 1 | C3-C4-C6-C7 67°; C4-C6-C7-C8 -96°; C9-C10-N11-O12 1° | 0.00 |
| 2 | C3-C4-C6-C7 69°; C4-C6-C7-C8 76°; C9-C10-N11-O12 0° | 0.00 |
| 3 | C3-C4-C6-C7 67°; C4-C6-C7-C8 82°; C9-C10-N11-O12 -179° | 0.00 |
| 4 | C3-C4-C6-C7 -67°; C4-C6-C7-C8 -82°; C9-C10-N11-O12 -1° | 0.01 |

### CC(=O)N(/C=N/O)c1c(C(=O)O)cc2c(CO)nncc2c1N

| conformer | shape | ΔE (kcal/mol) |
| --- | --- | --- |
| 1 | C1-C2-N4-C5 172°; C2-N4-C5-N6 -173°; C5-N6-O7-H28 179°; C2-N4-C8-C9 90°; C8-C9-C10-O11 -28°; hydrogen bond O17-H···N18 1.97 Å | 0.00 |
| 2 | C1-C2-N4-C5 172°; C2-N4-C5-N6 -175°; C5-N6-O7-H28 -179°; C2-N4-C8-C9 94°; C8-C9-C10-O11 -30° | 0.98 |
| 3 | C1-C2-N4-C5 -8°; C2-N4-C5-N6 -174°; C5-N6-O7-H28 -177°; C2-N4-C8-C9 69°; C8-C9-C10-O11 15°; hydrogen bond O17-H···N18 1.97 Å | 1.26 |
| 4 | C1-C2-N4-C5 -172°; C2-N4-C5-N6 173°; C5-N6-O7-H28 -180°; C2-N4-C8-C9 -90°; C8-C9-C10-O11 29° | 1.93 |
| 5 | C1-C2-N4-C5 4°; C2-N4-C5-N6 -176°; C5-N6-O7-H28 -179°; C2-N4-C8-C9 112°; C8-C9-C10-O11 155°; hydrogen bond O17-H···N18 1.97 Å; hydrogen bond N23-H···O3 2.14 Å | 2.78 |

### NN[C@@H](O)c1cn[nH]c1C=O

| conformer | shape | ΔE (kcal/mol) |
| --- | --- | --- |
| 1 | H12-N1-N2-C3 100°; N1-N2-C3-O4 -51°; N2-C3-O4-H16 64°; N2-C3-C5-C6 24°; N8-C9-C10-O11 -1° | 0.00 |
| 2 | H12-N1-N2-C3 31°; N1-N2-C3-O4 -50°; N2-C3-O4-H16 174°; N2-C3-C5-C6 23°; N8-C9-C10-O11 179°; hydrogen bond O4-H···O11 1.86 Å | 0.22 |
| 3 | H12-N1-N2-C3 90°; N1-N2-C3-O4 65°; N2-C3-O4-H16 -49°; N2-C3-C5-C6 115°; N8-C9-C10-O11 -2° | 0.23 |
| 4 | H12-N1-N2-C3 -75°; N1-N2-C3-O4 66°; N2-C3-O4-H16 -177°; N2-C3-C5-C6 18°; N8-C9-C10-O11 179°; hydrogen bond O4-H···O11 1.91 Å | 0.89 |

### C#CCC[C@@H](C)OP(=O)(OC)OC

| conformer | shape | ΔE (kcal/mol) |
| --- | --- | --- |
| 1 | C2-C3-C4-C5 180°; C3-C4-C5-C6 177°; C4-C5-O7-P8 141°; C5-O7-P8-O9 47°; O7-P8-O10-C11 167° | 0.00 |
| 2 | C2-C3-C4-C5 -57°; C3-C4-C5-C6 -177°; C4-C5-O7-P8 -68°; C5-O7-P8-O9 40°; O7-P8-O10-C11 172° | 0.11 |
| 3 | C2-C3-C4-C5 -179°; C3-C4-C5-C6 177°; C4-C5-O7-P8 123°; C5-O7-P8-O9 -40°; O7-P8-O10-C11 56° | 0.14 |
| 4 | C2-C3-C4-C5 56°; C3-C4-C5-C6 61°; C4-C5-O7-P8 135°; C5-O7-P8-O9 46°; O7-P8-O10-C11 169° | 0.22 |
| 5 | C2-C3-C4-C5 -178°; C3-C4-C5-C6 179°; C4-C5-O7-P8 133°; C5-O7-P8-O9 179°; O7-P8-O10-C11 90° | 0.41 |